**Computed bond dissociation enthalpies of C=CCOO (isolated molecules, 298.15 K, some bonds left out, from a machine-learned potential, ±0.4 kcal/mol)**

bond,radicals formed,bond dissociation enthalpy (kcal/mol)
O-O,C=CC[O] + [OH] (hydroxyl radical),44.6
C-O,[CH2]C=C (allyl radical) + [O]O,55.0
O-H,C=CCO[O] + [H] (hydrogen atom),85.9
C-H,C=[C]COO + [H] (hydrogen atom),109.2
C-H,[CH]=CCOO + [H] (hydrogen atom),111.5